## Computed effects of one substituent (isolated molecules, 298.15 K, ±2 kJ/mol)

### Bond dissociation enthalpy

substituent: molecule; product; bond dissociation enthalpy (kJ/mol)
mercapto: COC(=O)C1CCN(S)C1; COC(=O)[C]1CCN(S)C1 + [H]; 377.5
benzyl: COC(=O)C1CCN(Cc2ccccc2)C1; COC(=O)[C]1CCN(Cc2ccccc2)C1 + [H]; 376.8
hydroxy: COC(=O)C1CCN(O)C1; COC(=O)[C]1CCN(O)C1 + [H]; 380.2
acetoxy: COC(=O)C1CCN(OC(C)=O)C1; COC(=O)[C]1CCN(OC(C)=O)C1 + [H]; 380.3
methoxy: COC(=O)C1CCN(OC)C1; COC(=O)[C]1CCN(OC)C1 + [H]; 379.7

substituent: molecule; product; bond dissociation enthalpy (kJ/mol)
2-oxopropyl: CC(=O)CCCC(C)(C)C; [CH2]CC(C)=O + [CH2]C(C)(C)C; 372.2
methoxymethyl: COCCCC(C)(C)C; [CH2]COC + [CH2]C(C)(C)C; 374.9
sulfooxy: CC(C)(C)CCOS(=O)(=O)O; [CH2]C(C)(C)C + [CH2]OS(=O)(=O)O; 385.0
acetoxy: CC(=O)OCCC(C)(C)C; [CH2]OC(C)=O + [CH2]C(C)(C)C; 371.9
carboxy: CC(C)(C)CCC(=O)O; [CH2]C(C)(C)C + [CH2]C(=O)O; 359.2

### Hydrogenation of the C=O bond with [H][H]

substituent: molecule; product; reaction enthalpy (kJ/mol)
allyl: C=CCC(CC=C)CC=O; C=CCC(CC=C)CCO; -67.2
H: C=CCCCC=O; C=CCCCCO; -66.5
dihydroxyboryl: C=CCC(CC=O)B(O)O; C=CCC(CCO)B(O)O; -64.5
4-fluorophenyl: C=CCC(CC=O)c1ccc(F)cc1; C=CCC(CCO)c1ccc(F)cc1; -73.4
methyl: C=CCC(C)CC=O; C=CCC(C)CCO; -66.9